**Heats of reaction (computed, gas phase, 298.15 K, ±3 kJ/mol)**

reaction: heat of reaction (kJ/mol), Gibbs energy of reaction (kJ/mol)
O=C(O)C1NC(=O)C1(Cl)OC(F)(F)F + Cl (hydrogen chloride) -> O=C(O)C1NC(=O)C1OC(F)(F)F + ClCl (chlorine): 104.5, 100.3
O=C1NC(Cl)(C(=O)O)C1OC(F)(F)F + Cl (hydrogen chloride) -> O=C(O)C1NC(=O)C1OC(F)(F)F + ClCl (chlorine): 111.4, 108.2
O=C1NCC1OC(F)(F)F + O=C=O (carbon dioxide) -> O=C(O)C1NC(=O)C1OC(F)(F)F: 33.7, 79.0
CC1NC(=O)C1OC(F)(F)F + O=CO (formic acid) -> O=C(O)C1NC(=O)C1OC(F)(F)F + C (methane): -17.3, -8.9
COC(=O)C1NC(=O)C1OC(F)(F)F + O (water) -> O=C(O)C1NC(=O)C1OC(F)(F)F + CO (methanol): 23.7, 18.6
CNC(=O)C1NC(=O)C1OC(F)(F)F + O (water) -> O=C(O)C1NC(=O)C1OC(F)(F)F + CN (methylamine): 34.2, 31.4